## Computed bond dissociation enthalpy by substituent (isolated molecules, 298.15 K, ±3 kJ/mol)

substituent,molecule,product,bond dissociation enthalpy (kJ/mol)
4-methoxyphenyl,COc1ccc(CCCc2cccs2)cc1,[CH2]c1ccc(OC)cc1 + [CH2]Cc1cccs1,328.6
hydroxy,OCCCc1cccs1,[CH2]O + [CH2]Cc1cccs1,366.4
formyl,O=CCCCc1cccs1,[CH2]C=O + [CH2]Cc1cccs1,351.9
methyl,CCCCc1cccs1,[CH2]C + [CH2]Cc1cccs1,373.4
H,CCCc1cccs1,[CH3] + [CH2]Cc1cccs1,377.1
4-chlorophenyl,Clc1ccc(CCCc2cccs2)cc1,[CH2]c1ccc(Cl)cc1 + [CH2]Cc1cccs1,329.7